Computed electron affinities of radicals (gas phase, 298.15 K, from a machine-learned potential, ±0.4 kcal/mol):

{"radical": "[C]#CC=CC", "anion": "[C-]#CC=CC", "electron_affinity_kcal_per_mol": 68.7}